**Proton affinities (calculated, isolated molecules, 298.15 K, from a machine-learned potential, ±0.019 eV)**

C1COO1

ion formed: atom, proton affinity (eV)
C1C[OH+]O1: O, 7.608

C1OC1C1COO1

C1OOC1C1C[OH+]1: O, 8.367
C1OC1C1C[OH+]O1: O, 8.005
C1OC1C1CO[OH+]1: O, 7.790

C=C(C)C1COO1

C=C(C)C1CO[OH+]1: O, 8.041
C=C(C)C1C[OH+]O1: O, 7.797

C=CCC1COO1

C=CCC1CO[OH+]1: O, 8.156
C=CCC1C[OH+]O1: O, 8.073

CC#CC1COO1

CC#CC1CO[OH+]1: O, 8.036
CC#CC1C[OH+]O1: O, 7.793

CC(=O)C1COO1

CC(=[OH+])C1COO1: O, 8.362

CC(=O)CC1COO1

CC(=[OH+])CC1COO1: O, 8.715
CC(=O)CC1C[OH+]O1: O, 8.010

CC(=O)OC1COO1

CC(=[OH+])OC1COO1: O, 8.501
CC(=O)[OH+]C1COO1: O, 7.470

CC1COO1

CC1CO[OH+]1: O, 7.884
CC1C[OH+]O1: O, 7.773

CN(C)C1COO1

C[NH+](C)C1COO1: N, 9.377
CN(C)C1C[OH+]O1: O, 7.826

COC1COO1

C[OH+]C1COO1: O, 7.889
COC1C[OH+]O1: O, 7.801

CP(C)C1COO1

C[PH+](C)C1COO1: P, 9.483
CP(C)C1C[OH+]O1: O, 7.896